Geometry (computed, gas phase, Å, at the energy minimum)

CC(=O)O[C@@H](C)CC(=O)O, C6H10O4

20
CC(=O)O[C@@H](C)CC(=O)O
H -2.346 -0.103 1.837
H 3.231 1.792 1.631
C 1.495 1.290 1.174
O 2.586 1.151 1.954
O -1.472 0.331 -1.997
O 0.011 -0.512 -0.529
H -0.070 0.815 2.500
H -0.983 1.154 0.150
C 0.343 -1.038 -2.788
C -0.489 -0.323 -1.766
C -0.662 0.189 0.537
H -1.522 -1.598 1.368
C -1.847 -0.619 1.017
H -0.076 -0.871 -3.774
H -2.562 -0.751 0.209
C 0.385 0.374 1.611
H 0.807 -0.585 1.910
H 1.366 -0.669 -2.746
H 0.364 -2.103 -2.564
O 1.441 2.076 0.267

Rotational constants (GHz): 1.982, 0.851, 0.700

Cc1ccc(C[C@@](O)(C#N)c2ccncc2)cc1, C15H14N2O

32
Cc1ccc(C[C@@](O)(C#N)c2ccncc2)cc1
H 0.894 -0.638 2.309
H -2.150 1.561 -2.421
H -0.798 -1.043 -1.103
C -2.038 1.790 -0.287
H 4.209 -4.015 -0.451
H 2.242 -2.689 2.385
N -3.360 4.219 -0.737
C -2.376 2.627 0.771
C 1.116 -0.358 0.190
C 2.087 -2.188 1.438
C -1.251 0.515 -0.056
C -1.735 -0.152 1.179
H 2.898 -2.430 -1.830
H 0.354 1.478 1.016
C 2.453 -2.047 -0.921
H -3.317 3.730 -2.731
H 3.942 -4.115 1.291
C 2.657 -2.720 0.281
C -3.035 3.401 -1.740
C 1.692 -0.883 -0.968
C 1.328 -1.027 1.397
C -3.028 3.821 0.494
H -2.156 2.355 1.795
H 0.519 1.479 -0.741
C -2.378 2.187 -1.573
H 2.799 -4.858 0.179
C 3.450 -3.995 0.328
H 1.558 -0.367 -1.910
O -1.445 -0.330 -1.164
C 0.249 0.866 0.120
N -2.076 -0.661 2.159
H -3.303 4.488 1.300

Rotational constants (GHz): 1.211, 0.205, 0.191

C=Cc1cnc(S)cn1, C6H6N2S

15
C=Cc1cnc(S)cn1
H -0.356 2.253 -2.070
H 1.681 2.176 0.218
N 0.304 -1.383 1.377
N -0.704 0.035 -0.815
H 1.593 0.205 1.623
H -0.588 -3.613 2.081
C 0.452 2.586 -1.435
C 0.787 -0.191 1.018
C 0.300 0.530 -0.069
C -1.187 -1.144 -0.467
C -0.685 -1.860 0.632
H -1.995 -1.547 -1.064
S -1.386 -3.422 1.026
H 0.911 3.541 -1.641
C 0.871 1.834 -0.415

Rotational constants (GHz): 5.202, 0.744, 0.651

N[C@@H]1CC[C@H](CC(=O)[C@@H]2Cc3ncoc3C2)N(C(F)F)C1, C14H19F2N3O2

40
N[C@@H]1CC[C@H](CC(=O)[C@@H]2Cc3ncoc3C2)N(C(F)F)C1
F -2.704 -2.276 -0.004
C 0.788 2.199 -2.361
C -1.970 0.121 1.769
H -1.324 0.934 2.111
N -2.538 -0.396 4.142
H -3.285 -0.404 -0.364
H 1.930 -0.524 0.747
H -0.240 2.316 -2.699
N -1.429 -0.389 0.512
H -0.784 -2.969 1.424
H 3.605 1.961 -5.965
F -1.862 -1.081 -1.597
C 2.574 0.845 -3.201
H 0.057 -1.565 -0.307
C 0.963 -0.040 0.899
C 3.162 1.694 -5.022
C -0.712 -1.592 3.069
H 1.062 3.090 -1.796
C 1.760 1.880 -3.434
C -2.071 -0.936 2.873
C -0.161 -2.139 1.755
C 0.841 1.165 -0.010
H -1.915 0.335 4.464
C 2.310 0.211 -1.878
H 0.154 0.225 -1.762
C -0.137 -1.078 0.648
H -0.029 -0.848 3.493
H 0.849 -2.526 1.900
N 3.494 0.724 -4.234
O 2.112 2.466 -4.610
H 0.934 0.330 1.922
H -3.455 0.020 4.044
H -2.785 -1.702 2.558
H 2.200 -0.872 -1.913
O 0.660 2.272 0.452
H -0.800 -2.389 3.806
C 0.956 0.915 -1.496
C -2.362 -0.978 -0.338
H 3.104 0.444 -1.164
H -2.950 0.557 1.568

Rotational constants (GHz): 0.698, 0.153, 0.145

N[C@@H]1CC[C@H](CC(=O)[C@H]2Cc3ncoc3C2)N(C(F)F)C1, C14H19F2N3O2

40
N[C@@H]1CC[C@H](CC(=O)[C@H]2Cc3ncoc3C2)N(C(F)F)C1
N 3.934 -3.697 -0.427
H -3.861 -0.399 -0.313
O 5.548 -2.122 -0.405
C -3.082 2.221 -0.046
N -4.340 0.230 -0.944
H 4.010 0.505 -0.399
H -0.491 2.078 -0.341
C 3.988 -0.195 0.436
H -5.198 0.510 -0.488
H -2.624 3.152 -0.393
N -2.106 1.550 0.807
H -4.111 2.041 -1.904
F -2.641 -0.595 1.561
H -2.576 0.296 -2.847
H -3.948 2.490 0.560
C 2.107 -1.940 0.452
H 0.298 1.127 1.859
C 0.168 0.536 0.948
H -1.798 1.832 -2.467
H -3.609 1.073 2.106
C -2.601 0.768 1.837
C -1.260 0.253 -1.124
F -1.819 0.831 2.955
O 1.787 1.194 -0.685
H -1.654 -0.697 -0.755
H -0.102 -0.470 1.276
C -0.902 1.149 0.063
C 1.522 0.501 0.272
H 5.945 -4.066 -1.023
H 4.573 0.222 1.254
C 5.174 -3.412 -0.659
C 4.392 -1.564 0.043
H 2.437 -0.405 1.958
C -3.515 1.391 -1.260
H -0.354 0.036 -1.691
C 2.516 -0.471 0.872
H 1.391 -1.936 -0.374
C -2.273 0.949 -2.030
H 1.649 -2.475 1.282
C 3.427 -2.489 0.035

Rotational constants (GHz): 0.683, 0.136, 0.132

CCC[C@@H](CN)C(N)=O, C6H14N2O

23
CCC[C@@H](CN)C(N)=O
H -1.189 0.112 0.952
H 0.510 -0.500 2.459
H 2.490 -0.457 1.145
N 2.157 0.441 1.468
H -0.661 -0.237 -2.153
H -2.745 -1.630 -2.022
H 2.698 0.669 2.290
H 0.480 1.257 2.381
C -0.174 0.265 0.587
C -0.250 1.549 -0.228
C -0.705 -1.121 -1.513
H 0.921 3.010 -0.998
O -1.315 1.980 -0.637
C 0.732 0.359 1.817
C 0.211 -0.919 -0.308
N 0.939 2.136 -0.506
C -2.155 -1.397 -1.137
H -2.226 -2.247 -0.455
H 1.233 -0.781 -0.666
H -0.314 -1.953 -2.101
H 0.202 -1.825 0.308
H 1.768 1.818 -0.024
H -2.607 -0.530 -0.660

Rotational constants (GHz): 2.049, 1.224, 0.933